Computed proton affinities (gas phase, 298.15 K, machine-learned potential, ±0.6 kcal/mol)

**Cc1ccc(C(O)C(O)C=O)cc1**

ion formed,atom,proton affinity (kcal/mol)
Cc1ccc(C([OH2+])C(O)C=O)cc1,O,198.6
Cc1ccc(C(O)C(O)C=[OH+])cc1,O,198.3
Cc1ccc(C(O)C([OH2+])C=O)cc1,O,196.2

**Nc1ccncc1Cc1ccccc1**

ion formed,atom,proton affinity (kcal/mol)
Nc1cc[nH+]cc1Cc1ccccc1,N,238.7
[NH3+]c1ccncc1Cc1ccccc1,N,209.3

**CCOC1OCCS1**

ion formed,atom,proton affinity (kcal/mol)
CC[OH+]C1OCCS1,O,199.4
CCOC1[OH+]CCS1,O,191.6